Computed conformers of O=C[C@]1(NC(=O)O)CC[C@](O)(Cc2nn[nH]n2)CO1 (gas phase, atoms numbered as in the SMILES, hydrogens last, from a machine-learned potential, ±0.004 eV)

conformer	shape	ΔE (eV)
1	O1-C2-C3-N4 85°; C2-C3-N4-C5 43°; C3-N4-C5-O6 -16°; N4-C5-O7-H22 177°; C9-C10-O11-H27 -175°; C2 on C3 axial; N4 on C3 equatorial; O11 on C10 axial; C12 on C10 equatorial; hydrogen bond O11-H···N17 2.13 Å	0.000
2	O1-C2-C3-N4 152°; C2-C3-N4-C5 -52°; C3-N4-C5-O6 8°; N4-C5-O7-H22 -178°; C9-C10-O11-H27 -74°; C2 on C3 axial; N4 on C3 equatorial; O11 on C10 axial; C12 on C10 equatorial; hydrogen bond O11-H···N17 2.12 Å	0.005
3	O1-C2-C3-N4 3°; C2-C3-N4-C5 -166°; C3-N4-C5-O6 -4°; N4-C5-O7-H22 179°; C9-C10-O11-H27 78°; hydrogen bond O11-H···O6 1.90 Å	0.031
4	O1-C2-C3-N4 -134°; C2-C3-N4-C5 175°; C3-N4-C5-O6 17°; N4-C5-O7-H22 -179°; C9-C10-O11-H27 72°; C2 on C3 axial; N4 on C3 equatorial; O11 on C10 axial; C12 on C10 equatorial; hydrogen bond O11-H···O6 2.13 Å	0.052
5	O1-C2-C3-N4 -2°; C2-C3-N4-C5 -67°; C3-N4-C5-O6 -19°; N4-C5-O7-H22 179°; C9-C10-O11-H27 -75°; hydrogen bond O11-H···N17 2.17 Å	0.101